Computed reaction energies (isolated molecules, 298.15 K, ±0.03 eV):

reaction,reaction enthalpy (eV),Gibbs energy of reaction (eV)
COC(=O)NCC=O + C#N (hydrogen cyanide) = COC(=O)NCC(O)C#N,-0.668,-0.153
COC(=O)NCC=O + C (methane) = C=O (formaldehyde) + CCNC(=O)OC,0.443,0.382
COC(=O)NCC=O + ClCl (chlorine) = O=CCNC(=O)OCCl + Cl (hydrogen chloride),-1.178,-1.137
COC(=O)NCC=O + ClCl (chlorine) = COC(=O)NC(Cl)C=O + Cl (hydrogen chloride),-1.195,-1.161
COC(=O)NCCN + O (water) = CO (methanol) + NCCNC(=O)O,0.171,0.123
COC(=O)NCCN + C (methane) = CCNC(=O)OC + CN (methylamine),0.252,0.151
COC(=O)NCCN + C (methane) = CCN (ethylamine) + CNC(=O)OC,0.264,0.138
COC(=O)NCCN + ClCl (chlorine) = COC(=O)NCC(N)Cl + Cl (hydrogen chloride),-1.531,-1.500